Calculated tautomeric equilibria (gas phase, 298.15 K, ±0.4 to 0.9 kcal/mol)

{"tautomer_a": "C#CCOC(O)=C1SCC2C(CCN2B(O)O)S1", "tautomer_b": "C#CCOC(=O)C1SCC2C(CCN2B(O)O)S1", "delta_h_a_to_b_kcal_per_mol": -19.2, "delta_g_a_to_b_kcal_per_mol": -19.5}
{"tautomer_a": "C#CCOc1ccc(COC2C(=O)C=CC=C2CN)cc1", "tautomer_b": "C#CCOc1ccc(COc2c(O)cccc2CN)cc1", "delta_h_a_to_b_kcal_per_mol": -22.8, "delta_g_a_to_b_kcal_per_mol": -22.3}
{"tautomer_a": "C#CCOc1cc[nH]n1", "tautomer_b": "C#CCOc1ccn[nH]1", "delta_h_a_to_b_kcal_per_mol": 3.1, "delta_g_a_to_b_kcal_per_mol": 3.2}